## Deprotonation enthalpies (computed, isolated molecules, 298.15 K, ±2 kJ/mol)

### COOC(=O)CC(C)(C)C

ion formed: atom, deprotonation enthalpy (kJ/mol)
COOC(=O)[CH-]C(C)(C)C: C, 1521.1

### C=C(COC=CC(F)(F)F)B(O)O

C=C(COC=CC(F)(F)F)B([O-])O: O, 1456.7

### CSCOC(=O)C(N)Cc1ccccc1

CSCOC(=O)[C-](N)Cc1ccccc1: C, 1508.4
CSCOC(=O)C([NH-])Cc1ccccc1: N, 1589.2

### O=C1NC(=O)C(c2ccc(F)cc2)C1CF

O=C1[N-]C(=O)C(c2ccc(F)cc2)C1CF: N, 1392.1
O=C1NC(=O)C(CF)[C-]1c1ccc(F)cc1: C, 1411.6
O=C1NC(=O)C(c2ccc(F)cc2)[C-]1CF: C, 1432.0